## Reaction enthalpies from bond strengths, calculated (isolated molecules, 298.15 K, bond dissociation enthalpies in kcal/mol, ±0.5 kcal/mol)

N#CCC=CC(O)C(F)(F)F + O (water) -> OCC=CC(O)C(F)(F)F + C#N (hydrogen cyanide): ΔH 18.8 kcal/mol
  broken: C-C in N#CCC=CC(O)C(F)(F)F 106.0, O-H in O (water) 118.6
  formed: C-O in OCC=CC(O)C(F)(F)F 79.5, C-H in C#N (hydrogen cyanide) 126.3